Reaction enthalpies from bond strengths, computed (isolated molecules, 298.15 K, bond dissociation enthalpies in kcal/mol, machine-learned potential, ±0.6 kcal/mol)

CP(C)(=O)c1cccc(CN)c1 + OO -> CP(C)(=O)c1cccc(CO)c1 + NO; broken C-N in CP(C)(=O)c1cccc(CN)c1 73.6, O-O in OO 50.1; formed C-O in CP(C)(=O)c1cccc(CO)c1 81.4, N-O in NO 63.6; ΔH 123.7 - 145.0 = -21.3 kcal/mol